**Reaction thermochemistry (computed, gas phase, 298.15 K, ±0.6 kcal/mol)**

reaction	type	ΔH (kcal/mol)	ΔG (kcal/mol)
C=Cc1cc(C(N)=O)n[nH]1 = C#Cc1cc(C(N)=O)n[nH]1 + hydrogen ([H][H])	reverse of the hydrogenation of the C#C bond to C=C	42.5	33.8
C#Cc1[nH]nc(C(N)=O)c1[N+](=O)[O-] + water (O) = C#Cc1cc(C(N)=O)n[nH]1 + nitric acid (O[N+](=O)[O-])	reverse of the nitration of the aromatic ring with nitric acid	18.1	16.6
C#Cc1cc(C(=O)O)n[nH]1 + ammonia (N) = C#Cc1cc(C(N)=O)n[nH]1 + water (O)	reverse of the hydrolysis of the C(=O)-N bond	-4.4	-5.0
acetylene (C#C) + Cc1cc(C(N)=O)n[nH]1 = C#Cc1cc(C(N)=O)n[nH]1 + methane (C)	reverse of the exchange of groups with methane	-5.9	-5.1
C#Cc1[nH]nc(C(N)=O)c1Cl + hydrogen chloride (Cl) = C#Cc1cc(C(N)=O)n[nH]1 + chlorine (ClCl)	reverse of the chlorination of the aromatic ring	23.0	22.6
acetylene (C#C) + Cc1cc(C2CC2)[nH]n1 = C#Cc1cc(C2CC2)[nH]n1 + methane (C)	reverse of the exchange of groups with methane	-6.0	-5.5
C#Cc1n[nH]c(C2CC2)c1[N+](=O)[O-] + water (O) = C#Cc1cc(C2CC2)[nH]n1 + nitric acid (O[N+](=O)[O-])	reverse of the nitration of the aromatic ring with nitric acid	26.0	24.5
C#Cc1cc(CCC)[nH]n1 = C#Cc1cc(C2CC2)[nH]n1 + hydrogen ([H][H])	reverse of the opening of the three-membered ring with hydrogen	36.2	28.3
C#Cc1n[nH]c(C2CC2)c1Cl + hydrogen chloride (Cl) = C#Cc1cc(C2CC2)[nH]n1 + chlorine (ClCl)	reverse of the chlorination of the aromatic ring	26.2	25.7
C#Cc1cc(C(C)C)[nH]n1 = C#Cc1cc(C2CC2)[nH]n1 + hydrogen ([H][H])	reverse of the opening of the three-membered ring with hydrogen	37.1	29.1
C=Cc1cc(C2CC2)[nH]n1 = C#Cc1cc(C2CC2)[nH]n1 + hydrogen ([H][H])	reverse of the hydrogenation of the C#C bond to C=C	43.3	34.4
C#Cc1cc(C2CC2Cl)[nH]n1 + hydrogen chloride (Cl) = C#Cc1cc(C2CC2)[nH]n1 + chlorine (ClCl)	reverse of the chlorination of a saturated carbon	27.7	27.1
C#Cc1cc(C2(Cl)CC2)[nH]n1 + hydrogen chloride (Cl) = C#Cc1cc(C2CC2)[nH]n1 + chlorine (ClCl)	reverse of the chlorination of a saturated carbon	28.4	27.4
C#Cc1cc(C(C)O)n[nH]1 = C#Cc1cc(C=C)n[nH]1 + water (O)	reverse of the addition of water to the C=C bond	9.6	-1.6
C#Cc1cc(CCBr)n[nH]1 = C#Cc1cc(C=C)n[nH]1 + hydrogen bromide (Br)	reverse of the addition of hydrogen bromide to the C=C bond	14.7	4.0
C#Cc1cc(C2CC=CCC2)n[nH]1 = C#Cc1cc(C=C)n[nH]1 + 1,3-butadiene (C=CC=C)	reverse of the Diels-Alder reaction with 1,3-butadiene	37.5	22.9
acetylene (C#C) + C=Cc1cc(C)[nH]n1 = C#Cc1cc(C=C)n[nH]1 + methane (C)	reverse of the exchange of groups with methane	-6.5	-5.8
C#Cc1cc(C(Br)CBr)n[nH]1 = C#Cc1cc(C=C)n[nH]1 + bromine (BrBr)	reverse of the addition of bromine to the C=C bond	25.7	14.4
C#Cc1[nH]nc(C=C)c1[N+](=O)[O-] + water (O) = C#Cc1cc(C=C)n[nH]1 + nitric acid (O[N+](=O)[O-])	reverse of the nitration of the aromatic ring with nitric acid	24.1	22.8
C#Cc1cc(CC)n[nH]1 = C#Cc1cc(C=C)n[nH]1 + hydrogen ([H][H])	reverse of the hydrogenation of the C=C bond	28.0	19.6
C#Cc1cc(C=NO)n[nH]1 + water (O) = C#Cc1cc(C=O)n[nH]1 + hydroxylamine (NO)	reverse of the oxime formation	13.3	12.1
C#Cc1cc(C(O)C#N)n[nH]1 = C#Cc1cc(C=O)n[nH]1 + hydrogen cyanide (C#N)	reverse of the addition of hydrogen cyanide to the carbonyl group	9.6	-1.2
acetylene (C#C) + Cc1cc(C=O)n[nH]1 = C#Cc1cc(C=O)n[nH]1 + methane (C)	reverse of the exchange of groups with methane	-5.7	-5.1
C#Cc1cc(C(O)O)n[nH]1 = C#Cc1cc(C=O)n[nH]1 + water (O)	reverse of the hydration of the carbonyl group	3.9	-7.2
C#Cc1cc(C(O)OC)n[nH]1 = C#Cc1cc(C=O)n[nH]1 + methanol (CO)	reverse of the addition of methanol to the carbonyl group	9.0	-3.5
C#Cc1cc(C(=O)O)n[nH]1 + water (O) = C#Cc1cc(C=O)n[nH]1 + hydrogen peroxide (OO)	reverse of the oxidation of the C(=O)-H group with hydrogen peroxide	85.7	84.2
C#Cc1cc(CO)n[nH]1 = C#Cc1cc(C=O)n[nH]1 + hydrogen ([H][H])	reverse of the hydrogenation of the C=O bond	15.3	7.1
C#Cc1[nH]nc(CN)c1[N+](=O)[O-] + water (O) = C#Cc1cc(CN)n[nH]1 + nitric acid (O[N+](=O)[O-])	reverse of the nitration of the aromatic ring with nitric acid	26.3	24.7
C=Cc1cc(CN)n[nH]1 = C#Cc1cc(CN)n[nH]1 + hydrogen ([H][H])	reverse of the hydrogenation of the C#C bond to C=C	42.0	33.3
acetylene (C#C) + Cc1cc(CN)n[nH]1 = C#Cc1cc(CN)n[nH]1 + methane (C)	reverse of the exchange of groups with methane	-6.8	-6.0
C#Cc1cc(C(N)Cl)n[nH]1 + hydrogen chloride (Cl) = C#Cc1cc(CN)n[nH]1 + chlorine (ClCl)	reverse of the chlorination of a saturated carbon	33.9	32.9
C#Cc1[nH]nc(CN)c1Cl + hydrogen chloride (Cl) = C#Cc1cc(CN)n[nH]1 + chlorine (ClCl)	reverse of the chlorination of the aromatic ring	26.2	25.9
C#Cc1n[nH]c(CO)c1[N+](=O)[O-] + water (O) = C#Cc1cc(CO)[nH]n1 + nitric acid (O[N+](=O)[O-])	reverse of the nitration of the aromatic ring with nitric acid	27.8	26.3
C#Cc1cc(C(O)Cl)[nH]n1 + hydrogen chloride (Cl) = C#Cc1cc(CO)[nH]n1 + chlorine (ClCl)	reverse of the chlorination of a saturated carbon	31.7	30.8
C#Cc1n[nH]c(CO)c1Cl + hydrogen chloride (Cl) = C#Cc1cc(CO)[nH]n1 + chlorine (ClCl)	reverse of the chlorination of the aromatic ring	26.0	25.6
C#Cc1cc(C=O)[nH]n1 + hydrogen ([H][H]) = C#Cc1cc(CO)[nH]n1	reverse of the loss of hydrogen from the alcohol	-14.8	-6.5
C=Cc1cc(CO)[nH]n1 = C#Cc1cc(CO)[nH]n1 + hydrogen ([H][H])	reverse of the hydrogenation of the C#C bond to C=C	43.4	34.6
acetylene (C#C) + Cc1cc(CO)[nH]n1 = C#Cc1cc(CO)[nH]n1 + methane (C)	reverse of the exchange of groups with methane	-5.7	-5.1
C#Cc1cc(C)[nH]n1 + methanol (CO) = C#Cc1cc(CO)[nH]n1 + methane (C)	reverse of the exchange of groups with methane	-4.4	-1.9
C#Cc1cc(N(C)CCl)[nH]n1 + hydrogen chloride (Cl) = C#Cc1cc(N(C)C)[nH]n1 + chlorine (ClCl)	reverse of the chlorination of a saturated carbon	32.5	31.8
C=Cc1cc(N(C)C)[nH]n1 = C#Cc1cc(N(C)C)[nH]n1 + hydrogen ([H][H])	reverse of the hydrogenation of the C#C bond to C=C	43.4	34.6
C#Cc1n[nH]c(N(C)C)c1Cl + hydrogen chloride (Cl) = C#Cc1cc(N(C)C)[nH]n1 + chlorine (ClCl)	reverse of the chlorination of the aromatic ring	25.1	24.6
C#Cc1n[nH]c(N(C)C)c1[N+](=O)[O-] + water (O) = C#Cc1cc(N(C)C)[nH]n1 + nitric acid (O[N+](=O)[O-])	reverse of the nitration of the aromatic ring with nitric acid	24.7	22.9
C#Cc1cc(N(C)CCl)n[nH]1 + hydrogen chloride (Cl) = C#Cc1cc(N(C)C)n[nH]1 + chlorine (ClCl)	reverse of the chlorination of a saturated carbon	33.2	32.6
acetylene (C#C) + Cc1cc(N(C)C)n[nH]1 = C#Cc1cc(N(C)C)n[nH]1 + methane (C)	reverse of the exchange of groups with methane	-6.8	-6.1
C#Cc1[nH]nc(N(C)C)c1Cl + hydrogen chloride (Cl) = C#Cc1cc(N(C)C)n[nH]1 + chlorine (ClCl)	reverse of the chlorination of the aromatic ring	24.9	24.2
C=Cc1cc(N(C)C)n[nH]1 = C#Cc1cc(N(C)C)n[nH]1 + hydrogen ([H][H])	reverse of the hydrogenation of the C#C bond to C=C	42.0	33.3
C#Cc1[nH]nc(N(C)C)c1[N+](=O)[O-] + water (O) = C#Cc1cc(N(C)C)n[nH]1 + nitric acid (O[N+](=O)[O-])	reverse of the nitration of the aromatic ring with nitric acid	23.9	21.9
acetylene (C#C) + Cc1cc(N)n[nH]1 = C#Cc1cc(N)n[nH]1 + methane (C)	reverse of the exchange of groups with methane	-6.7	-6.0
C#Cc1[nH]nc(N)c1Cl + hydrogen chloride (Cl) = C#Cc1cc(N)n[nH]1 + chlorine (ClCl)	reverse of the chlorination of the aromatic ring	26.5	26.2
C=Cc1cc(N)n[nH]1 = C#Cc1cc(N)n[nH]1 + hydrogen ([H][H])	reverse of the hydrogenation of the C#C bond to C=C	42.0	33.4
C#Cc1[nH]nc(N)c1[N+](=O)[O-] + water (O) = C#Cc1cc(N)n[nH]1 + nitric acid (O[N+](=O)[O-])	reverse of the nitration of the aromatic ring with nitric acid	29.4	27.7
C#Cc1[nH]nc(O)c1Cl + hydrogen chloride (Cl) = C#Cc1cc(O)n[nH]1 + chlorine (ClCl)	reverse of the chlorination of the aromatic ring	24.5	24.2
C=Cc1cc(O)n[nH]1 = C#Cc1cc(O)n[nH]1 + hydrogen ([H][H])	reverse of the hydrogenation of the C#C bond to C=C	42.2	33.6
acetylene (C#C) + Cc1cc(O)n[nH]1 = C#Cc1cc(O)n[nH]1 + methane (C)	reverse of the exchange of groups with methane	-6.3	-5.5
C#Cc1[nH]nc(O)c1[N+](=O)[O-] + water (O) = C#Cc1cc(O)n[nH]1 + nitric acid (O[N+](=O)[O-])	reverse of the nitration of the aromatic ring with nitric acid	27.5	25.6
C=Cc1cc(OC(C)=O)[nH]n1 = C#Cc1cc(OC(C)=O)[nH]n1 + hydrogen ([H][H])	reverse of the hydrogenation of the C#C bond to C=C	43.6	34.8
C#Cc1n[nH]c(OC(C)=O)c1Cl + hydrogen chloride (Cl) = C#Cc1cc(OC(C)=O)[nH]n1 + chlorine (ClCl)	reverse of the chlorination of the aromatic ring	24.7	24.3
C#Cc1cc(O)[nH]n1 + acetic acid (CC(=O)O) = C#Cc1cc(OC(C)=O)[nH]n1 + water (O)	reverse of the hydrolysis of the C(=O)-O bond	1.0	2.6
C#Cc1cc(OC(=O)CCl)[nH]n1 + hydrogen chloride (Cl) = C#Cc1cc(OC(C)=O)[nH]n1 + chlorine (ClCl)	reverse of the chlorination of a saturated carbon	21.7	20.8
C#Cc1cc(OC=O)[nH]n1 + ethane (CC) = C#Cc1cc(OC(C)=O)[nH]n1 + methane (C)	reverse of the exchange of groups with methane	-10.9	-10.8
C#Cc1n[nH]c(OC(C)=O)c1[N+](=O)[O-] + water (O) = C#Cc1cc(OC(C)=O)[nH]n1 + nitric acid (O[N+](=O)[O-])	reverse of the nitration of the aromatic ring with nitric acid	23.2	21.8
C=Cc1cc(OC)[nH]n1 = C#Cc1cc(OC)[nH]n1 + hydrogen ([H][H])	reverse of the hydrogenation of the C#C bond to C=C	43.6	34.8
C#Cc1n[nH]c(OC)c1[N+](=O)[O-] + water (O) = C#Cc1cc(OC)[nH]n1 + nitric acid (O[N+](=O)[O-])	reverse of the nitration of the aromatic ring with nitric acid	22.4	21.2
C#Cc1n[nH]c(OC)c1Cl + hydrogen chloride (Cl) = C#Cc1cc(OC)[nH]n1 + chlorine (ClCl)	reverse of the chlorination of the aromatic ring	23.0	22.7
C#Cc1cc(OCCl)[nH]n1 + hydrogen chloride (Cl) = C#Cc1cc(OC)[nH]n1 + chlorine (ClCl)	reverse of the chlorination of a saturated carbon	28.6	28.0
acetylene (C#C) + COc1cc(C)n[nH]1 = C#Cc1cc(OC)[nH]n1 + methane (C)	reverse of the exchange of groups with methane	-5.6	-5.1